Geometry (computed, isolated molecules, Å, at the energy minimum)

25
C9H11F3OS
H -2.5617 0.7357 -4.6960
H 0.2301 0.2774 -1.4665
C -0.5571 -0.1194 -0.8239
H -2.1955 -0.9545 -2.9924
F 2.0210 0.1973 5.0115
F 3.4664 1.5451 4.1823
H 1.6552 -0.8729 0.5475
C -1.9147 0.4221 -1.2889
H 2.9747 -0.1658 2.4836
C 2.0069 0.2507 2.2558
C -0.5135 -1.6099 -0.8165
H -1.9408 1.5034 -1.1452
C 2.1552 1.3186 4.3023
C -2.1796 0.0961 -2.7257
C 0.3904 -2.3306 -1.4799
H 1.1531 -1.8534 -2.0819
F 1.6169 2.3133 4.9769
C 1.2721 -0.1086 1.2086
H 0.3842 -3.4102 -1.4461
H -2.6915 -0.0117 -0.6526
H -2.3611 2.0718 -3.4351
H -1.2716 -2.1010 -0.2152
C -2.3762 1.0153 -3.6693
O 1.5403 1.2426 3.1081
S -0.3033 0.5484 0.8586
SMILES: C=CC[C@H](C=C)S/C=C\OC(F)(F)F

24
C8H14SSi
H -2.1918 2.6904 -2.3269
C -2.2272 1.6883 -1.9128
C 2.8287 -2.7114 1.0176
S -1.3093 -0.0994 -0.0776
C 0.4402 -0.1597 0.4545
C -1.3369 1.4174 -0.9450
H 0.2014 0.9811 2.3113
H -4.2745 1.1413 -3.6154
C 1.6020 1.9564 1.0864
H -0.0082 -1.5596 2.0137
C 0.6363 -1.5216 1.1306
C 0.7425 0.9781 1.3706
H -0.6105 2.1488 -0.6060
H 1.7877 2.7613 1.7824
H 3.8568 -2.8327 1.3256
H -2.7904 -0.6967 -3.1544
H -4.3806 0.0016 -1.5064
C 2.0635 -1.7457 1.5229
H 0.3092 -2.3112 0.4527
H 2.4426 -3.4073 0.2841
H 2.4823 -1.0607 2.2512
H 2.1451 1.9689 0.1503
H 1.0636 -0.1030 -0.4386
Si -3.4724 0.4753 -2.5707
SMILES: C=CC[C@H](C=C)S/C=C\[SiH3]

31
C14H16S
H 4.1998 -2.9992 4.0694
H 2.6998 0.1621 0.0806
C 1.0802 -2.4022 2.6336
C 0.9250 -1.3387 1.5412
C -1.1451 2.1110 -2.1784
H 1.4058 0.3458 2.8583
H 1.2921 -1.7289 0.5901
C -3.3036 1.7984 -3.9009
H 3.0237 -3.1937 1.9551
H 2.6836 -2.3029 4.8643
S -0.8717 -1.0468 1.3658
H -4.1482 1.6729 -4.5635
C 2.4679 0.5619 1.0596
C -1.9098 0.1042 -0.8575
C 3.1672 -2.6952 3.9791
H -3.8408 0.1280 -2.6673
C -1.3131 2.9758 -3.2493
H 2.9501 1.4844 1.3488
C 1.6291 -0.0689 1.8808
H -2.5214 3.5028 -4.9484
H -0.0516 0.7371 -0.0415
H -2.7111 -0.6204 -0.7614
C -2.0495 1.0649 -1.9549
H 0.4830 -3.2725 2.3508
H -0.3075 2.2551 -1.5098
C 2.5099 -2.8008 2.8263
H 0.6730 -2.0167 3.5711
H -0.6030 3.7756 -3.4066
C -2.3927 2.8245 -4.1171
C -3.1307 0.9285 -2.8306
C -0.8906 0.0537 0.0123
SMILES: C=CC[C@H](C=C)S/C=C/c1ccccc1

33
C12H20S
H -1.6400 0.3335 3.6232
C 0.5995 -0.8000 -2.7534
H -0.9229 -0.5833 -4.2331
H -1.4762 -4.2117 -4.6215
H 3.9385 0.1046 1.5378
H -2.2770 2.2566 2.1554
C -0.9498 -0.0348 2.8633
C 1.8307 0.1007 1.4642
S -0.2411 -0.5427 -0.1674
C -1.6160 1.8609 1.3834
C 0.5606 0.6847 0.9392
H -2.1949 1.1950 0.7461
H 0.6890 2.9669 2.3798
H 3.1595 1.4288 0.5090
C -0.4354 1.1403 2.0331
H 0.7946 1.5546 0.3203
C -1.3117 -3.1454 -4.5692
C -0.7847 -1.0687 -3.2656
H -0.9649 -3.1297 -2.5053
C -1.0368 -2.5417 -3.4142
H -1.4843 -0.7591 2.2487
H 1.9516 -0.4037 -1.1847
H -1.5089 -0.6422 -2.5670
H -0.4044 2.5181 3.6929
H -0.1390 -0.5535 3.3745
H -1.3830 -2.5835 -5.4914
H 1.1195 1.6509 3.4725
C 0.2905 2.1259 2.9498
C 3.0408 0.5670 1.1537
H 1.7362 -0.7722 2.0999
H -1.2698 2.6975 0.7741
C 0.9195 -0.5521 -1.4784
H 1.4104 -0.8617 -3.4697
SMILES: C=CC/C=C\S[C@H](C=C)C(C)(C)C

25
C9H13NOS
C 0.4202 2.0083 -2.0985
H -0.0438 0.9750 0.6434
C -1.3410 -1.9131 2.0177
C -1.7880 -1.2455 3.0780
H 0.5520 -2.4460 1.2104
H 2.2418 -0.3675 -2.6611
N 0.4541 0.8049 1.5014
H 1.7010 -1.8258 -0.8400
H 0.5160 0.8362 -3.8774
C 1.2431 -0.3207 -2.2440
C 0.9577 -1.1401 -1.2287
O 1.5198 -0.7426 2.7663
C 0.7181 -0.4620 1.8954
H -1.5710 2.1660 -1.4299
H -1.2689 -0.3832 3.4731
H -0.7382 0.3473 -2.7491
C -0.1010 -1.5720 1.2384
C 0.2923 0.6955 -2.8184
H 1.4025 2.4687 -2.1036
H -1.8835 -2.7762 1.6508
S -0.6246 -1.2256 -0.4704
H 1.0519 1.5256 1.8643
C -0.5823 2.6057 -1.4540
H -2.6865 -1.5639 3.5852
H -0.4418 3.5510 -0.9492
SMILES: C=CC/C=C\S[C@H](C=C)C(N)=O

29
C11H16OS
H -1.9224 1.0382 2.0881
C 1.7972 -0.1837 -2.5637
H 2.6140 -3.3957 -1.0724
H 2.3606 -3.6286 0.6487
H -5.2119 3.4222 1.4152
H 1.9137 0.0987 -3.5994
C -1.0251 0.5418 -0.3667
C 3.0385 -1.6694 0.0960
H -2.8739 3.0537 0.8555
C -2.7724 0.9232 1.4107
H 2.5370 0.9561 0.3956
C -4.7538 2.4539 1.5543
H -5.3744 1.6604 1.9502
H 0.9172 -1.5431 -0.2802
H 1.6345 -1.2334 -2.3591
C -2.2765 0.4150 0.0890
H -3.4610 0.2019 1.8537
C -3.4731 2.2428 1.2562
O 4.0702 -1.0382 0.1377
C 1.6884 -0.9943 0.2629
H 1.4277 -1.0781 1.3214
S 0.2511 1.3659 0.5062
H 4.0234 -3.5645 -0.0025
C 1.8699 0.7303 -1.5971
C 1.7128 0.4719 -0.1302
C 3.0185 -3.1636 -0.0857
H -0.7554 0.1874 -1.3544
H -3.0076 -0.0390 -0.5696
H 2.0328 1.7684 -1.8603
SMILES: C=CC/C=C\S[C@H](C=C)CC(C)=O